Tautomers (computed, gas phase, 298.15 K, ±0.02 eV)

tautomer A            tautomer B            ΔH (A to B) (eV)  ΔG (A to B) (eV)
O=C(O)CCC(=O)S        O=C(S)CC=C(O)O        1.023             1.050
O=C(O)CCC(=O)S        O=C(O)CC=C(O)S        0.780             0.792
O=C(O)CCC(=O)S        OC(O)=CC=C(O)S        1.654             1.625
O=C(O)CCC(=O)S        OC(=S)CC=C(O)O        1.262             1.294
CC(=O)CC1OC1C1CCC1    C=C(O)CC1OC1C1CCC1    0.433             0.473
CC(=O)CC1OC1C1CCC1    CC(O)=CC1OC1C1CCC1    0.240             0.277
O=CCC(S)CF            OC=CC(S)CF            0.389             0.369
C=CCOC(C=C)C(C)=O     C=CCOC(C=C)=C(C)O     0.293             0.298
C=CCOC(C=C)C(C)=O     C=CCOC(=CC)C(=C)O     0.247             0.249
C=CCOC(C=C)C(C)=O     C=CCOC(C=C)C(=C)O     0.431             0.466
C=CCOC(C=C)C(C)=O     C=CCOC(=CC)C(C)=O     -0.221            -0.238
CC(C)(C)C=C=CCC(N)=O  CC(C)(C)C=C=CC=C(N)O  0.736             0.759
CC(C)(C)C=C=CCC(N)=O  CC(C)(C)C=C=CCC(=N)O  0.485             0.507
CC(=O)C(O)C(=O)OCCl   CC(=O)C(=O)C(O)OCCl   0.646             0.628
CC(=O)C(O)C(=O)OCCl   C=C(O)C(=O)C(O)OCCl   0.774             0.810
CC(=O)C(O)C(=O)OCCl   C=C(O)C(O)=C(O)OCCl   1.309             1.332
CC(=O)C(O)C(=O)OCCl   CC(=O)C(O)=C(O)OCCl   0.459             0.477